**Enthalpies of homolysis (computed, isolated molecules, 298.15 K, some bonds left out, ±0.5 kcal/mol)**

**C=CC=CC=CN(C)C**

bond: radicals formed; enthalpy of homolysis (kcal/mol)
C-N: C=CC=CC=C[N]C + methyl radical ([CH3]); 59.2
C-H: [CH2]N(C)C=CC=CC=C + hydrogen atom ([H]); 90.4
C-H: C=[C]C=CC=CN(C)C + hydrogen atom ([H]); 96.0
C-N: [CH]=CC=CC=C + C[N]C; 97.4
C-H: C=CC=C[C]=CN(C)C + hydrogen atom ([H]); 99.8
C-H: C=CC=[C]C=CN(C)C + hydrogen atom ([H]); 103.8
C-H: C=C[C]=CC=CN(C)C + hydrogen atom ([H]); 104.3
C-H: C=CC=CC=[C]N(C)C + hydrogen atom ([H]); 106.4
C-H: [CH]=CC=CC=CN(C)C + hydrogen atom ([H]); 111.7
C-C: vinyl radical ([CH]=C) + [CH]=CC=CN(C)C; 117.7
C-C: [CH]=CC=C + [CH]=CN(C)C; 119.9

**C=CC=CC=CP(C)C**

C-P: C=CC=CC=C[P]C + methyl radical ([CH3]); 66.9
C-P: [CH]=CC=CC=C + C[P]C; 85.8
C-H: C=CC=C[C]=CP(C)C + hydrogen atom ([H]); 95.8
C-H: C=[C]C=CC=CP(C)C + hydrogen atom ([H]); 95.9
C-H: [CH2]P(C)C=CC=CC=C + hydrogen atom ([H]); 98.0
C-H: C=CC=CC=[C]P(C)C + hydrogen atom ([H]); 102.5
C-H: C=CC=[C]C=CP(C)C + hydrogen atom ([H]); 102.5
C-H: C=C[C]=CC=CP(C)C + hydrogen atom ([H]); 103.7
C-H: [CH]=CC=CC=CP(C)C + hydrogen atom ([H]); 111.9
C-C: [CH]=CC=C + [CH]=CP(C)C; 117.1
C-C: vinyl radical ([CH]=C) + [CH]=CC=CP(C)C; 117.8

**C=CC=CC=CS(C)=O**

C-S: C=CC=CC=C[S]=O + methyl radical ([CH3]); 48.6
C-S: [CH]=CC=CC=C + C[S]=O; 65.9
C-H: C=[C]C=CC=CS(C)=O + hydrogen atom ([H]); 95.8
C-H: C=CC=C[C]=CS(C)=O + hydrogen atom ([H]); 97.9
C-H: [CH2]S(=O)C=CC=CC=C + hydrogen atom ([H]); 102.3
C-H: C=CC=[C]C=CS(C)=O + hydrogen atom ([H]); 103.2
C-H: C=C[C]=CC=CS(C)=O + hydrogen atom ([H]); 104.1
C-H: C=CC=CC=[C]S(C)=O + hydrogen atom ([H]); 109.1
C-H: [CH]=CC=CC=CS(C)=O + hydrogen atom ([H]); 113.5
C-C: [CH]=CC=C + [CH]=CS(C)=O; 118.1
C-C: vinyl radical ([CH]=C) + [CH]=CC=CS(C)=O; 118.2

**C=CC=CC=C[N+](=O)[O-]**

C-N: [CH]=CC=CC=C + O=[N+][O-]; 73.1
C-H: C=[C]C=CC=C[N+](=O)[O-] + hydrogen atom ([H]); 94.9
C-H: C=CC=C[C]=C[N+](=O)[O-] + hydrogen atom ([H]); 99.9
C-H: C=CC=[C]C=C[N+](=O)[O-] + hydrogen atom ([H]); 102.2
C-H: C=C[C]=CC=C[N+](=O)[O-] + hydrogen atom ([H]); 104.2
C-H: [CH]=CC=CC=C[N+](=O)[O-] + hydrogen atom ([H]); 112.1
C-H: C=CC=CC=[C][N+](=O)[O-] + hydrogen atom ([H]); 117.3
C-C: vinyl radical ([CH]=C) + [CH]=CC=C[N+](=O)[O-]; 118.5
C-C: [CH]=CC=C + [CH]=C[N+](=O)[O-]; 121.8

**C=CC=CC=C[SiH3]**

Si-H: C=CC=CC=C[SiH2] + hydrogen atom ([H]); 89.1
C-H: C=CC=C[C]=C[SiH3] + hydrogen atom ([H]); 94.3
C-H: C=[C]C=CC=C[SiH3] + hydrogen atom ([H]); 95.8
C-Si: [CH]=CC=CC=C + [SiH3]; 98.5
C-H: C=CC=[C]C=C[SiH3] + hydrogen atom ([H]); 103.0
C-H: C=C[C]=CC=C[SiH3] + hydrogen atom ([H]); 103.6
C-H: C=CC=CC=[C][SiH3] + hydrogen atom ([H]); 104.3
C-H: [CH]=CC=CC=C[SiH3] + hydrogen atom ([H]); 111.9
C-C: [CH]=CC=C + [CH]=C[SiH3]; 115.7
C-C: vinyl radical ([CH]=C) + [CH]=CC=C[SiH3]; 117.7

**CC=CC=CC=CCC**

C-C: [CH2]C=CC=CC=CC + methyl radical ([CH3]); 66.9
C-H: [CH2]C=CC=CC=CCC + hydrogen atom ([H]); 79.2
C-H: CC=CC=C[C]=CCC + hydrogen atom ([H]); 97.1
C-H: CC=[C]C=CC=CCC + hydrogen atom ([H]); 97.4
C-C: [CH]=CC=CC=CC + ethyl radical ([CH2]C); 101.2
C-H: [CH2]CC=CC=CC=CC + hydrogen atom ([H]); 101.6
C-C: methyl radical ([CH3]) + [CH]=CC=CC=CCC; 102.5
C-H: CC=C[C]=CC=CCC + hydrogen atom ([H]); 103.9
C-H: CC=CC=[C]C=CCC + hydrogen atom ([H]); 104.0
C-H: CC=CC=CC=[C]CC + hydrogen atom ([H]); 108.8
C-H: C[C]=CC=CC=CCC + hydrogen atom ([H]); 108.9
C-C: [CH]=CC + [CH]=CC=CCC; 118.2
C-C: [CH]=CC=CC + [CH]=CCC; 118.5